Geometry of C=CO[C@@H](C=C)C(=O)OC, C7H10O3 (computed, gas phase, Å, at the energy minimum)

20
C=CO[C@@H](C=C)C(=O)OC
C 0.962 -1.809 0.265
C -2.848 0.196 0.212
H -2.946 1.116 -0.356
H 1.423 -0.074 -0.900
O -1.474 -0.024 0.559
H -3.377 0.267 1.155
C -0.651 -0.103 -0.486
H 1.700 -3.699 -0.287
C 1.189 1.725 0.966
H 0.664 2.019 -1.082
O -0.995 -0.037 -1.637
H -3.222 -0.634 -0.381
H 2.086 -2.310 -1.443
O 1.146 0.374 1.103
H 1.031 3.516 -0.061
H 0.492 -2.144 1.180
H 1.464 2.183 1.904
C 0.945 2.443 -0.130
C 1.618 -2.650 -0.529
C 0.793 -0.357 -0.054

Rotational constants (GHz): 1.413, 1.262, 0.854